Bond dissociation enthalpies (computed, gas phase, 298.15 K, some bonds left out, machine-learned potential, ±0.5 kcal/mol)

O=CCc1cnc[nH]1

bond: radicals formed | bond dissociation enthalpy (kcal/mol)
C-C: [CH]=O + [CH2]c1cnc[nH]1 | 70.5
C-C: [CH2]C=O + [c]1cnc[nH]1 | 104.9
C-H: O=[C]Cc1cnc[nH]1 + [H] | 90.1
C-H: O=C[CH]c1cnc[nH]1 + [H] | 74.5
C-H: O=CCc1[c]nc[nH]1 + [H] | 117.1
C-H: O=CCc1cn[c][nH]1 + [H] | 116.8
N-H: O=CCC1=CN=C[N]1 + [H] | 95.3

O=CCc1nnc[nH]1

C-C: [CH]=O + [CH2]c1nnc[nH]1 | 74.8
C-C: [CH2]C=O + [c]1nnc[nH]1 | 105.9
C-H: O=[C]Cc1nnc[nH]1 + [H] | 91.2
C-H: O=C[CH]c1nnc[nH]1 + [H] | 81.0
C-H: O=CCc1nn[c][nH]1 + [H] | 118.8
N-H: O=CCC1=NN=C[N]1 + [H] | 104.2

O=CN(B(O)O)C(C=Nc1onc2c1NCCCC2)c1nnon1

C-N: [CH]=O + OB(O)[N]C(C=Nc1onc2c1NCCCC2)c1nnon1 | 106.1
B-N: O=C[N]C(C=Nc1onc2c1NCCCC2)c1nnon1 + O[B]O | 133.6
B-O: O=CN([B]O)C(C=Nc1onc2c1NCCCC2)c1nnon1 + [OH] | 149.7
C-N: O=C[N]B(O)O + [CH](C=Nc1onc2c1NCCCC2)c1nnon1 | 70.2
C-C: O=CN([CH]c1nnon1)B(O)O + [CH]=Nc1onc2c1NCCCC2 | 78.1
C-N: [N]=CC(c1nnon1)N(C=O)B(O)O + [c]1onc2c1NCCCC2 | 105.4
C-C: O=CN([CH]C=Nc1onc2c1NCCCC2)B(O)O + [c]1nnon1 | 89.3
C-H: O=[C]N(B(O)O)C(C=Nc1onc2c1NCCCC2)c1nnon1 + [H] | 97.4
O-H: [O]B(O)N(C=O)C(C=Nc1onc2c1NCCCC2)c1nnon1 + [H] | 120.5
C-H: O=CN(B(O)O)[C](C=Nc1onc2c1NCCCC2)c1nnon1 + [H] | 80.5
C-H: O=CN(B(O)O)C([C]=Nc1onc2c1NCCCC2)c1nnon1 + [H] | 104.1
N-H: O=CN(B(O)O)C(C=Nc1onc2c1[N]CCCC2)c1nnon1 + [H] | 88.5
C-H: O=CN(B(O)O)C(C=Nc1onc2c1N[CH]CCC2)c1nnon1 + [H] | 91.6
C-H: O=CN(B(O)O)C(C=Nc1onc2c1NC[CH]CC2)c1nnon1 + [H] | 99.6
C-H: O=CN(B(O)O)C(C=Nc1onc2c1NCC[CH]C2)c1nnon1 + [H] | 99.6
C-H: O=CN(B(O)O)C(C=Nc1onc2c1NCCC[CH]2)c1nnon1 + [H] | 90.3

O=CN(C(=O)C(Nc1cc[nH]n1)c1ccccn1)c1cnncn1

C-N: [CH]=O + O=C([N]c1cnncn1)C(Nc1cc[nH]n1)c1ccccn1 | 88.0
C-N: O=C[N]c1cnncn1 + O=[C]C(Nc1cc[nH]n1)c1ccccn1 | 91.3
C-C: O=[C]N(C=O)c1cnncn1 + [CH](Nc1cc[nH]n1)c1ccccn1 | 67.1
C-N: O=CN(C(=O)[CH]c1ccccn1)c1cnncn1 + [NH]c1cc[nH]n1 | 62.4
C-N: [NH]C(C(=O)N(C=O)c1cnncn1)c1ccccn1 + [c]1cc[nH]n1 | 108.1
C-C: O=CN(C(=O)[CH]Nc1cc[nH]n1)c1cnncn1 + [c]1ccccn1 | 78.0
C-H: O=[C]N(C(=O)C(Nc1cc[nH]n1)c1ccccn1)c1cnncn1 + [H] | 96.9
C-H: O=CN(C(=O)[C](Nc1cc[nH]n1)c1ccccn1)c1cnncn1 + [H] | 77.2
N-H: O=CN(C(=O)C([N]c1cc[nH]n1)c1ccccn1)c1cnncn1 + [H] | 91.6
C-H: O=CN(C(=O)C(Nc1[c]c[nH]n1)c1ccccn1)c1cnncn1 + [H] | 121.3
C-H: O=CN(C(=O)C(Nc1c[c][nH]n1)c1ccccn1)c1cnncn1 + [H] | 119.3
N-H: O=CN(C(=O)C(NC1=N[N]C=C1)c1ccccn1)c1cnncn1 + [H] | 91.3
C-H: O=CN(C(=O)C(Nc1cc[nH]n1)c1[c]cccn1)c1cnncn1 + [H] | 113.6
C-H: O=CN(C(=O)C(Nc1cc[nH]n1)c1c[c]ccn1)c1cnncn1 + [H] | 112.8
C-H: O=CN(C(=O)C(Nc1cc[nH]n1)c1cc[c]cn1)c1cnncn1 + [H] | 114.0
C-H: O=CN(C(=O)C(Nc1cc[nH]n1)c1ccc[c]n1)c1cnncn1 + [H] | 108.3
C-H: O=CN(C(=O)C(Nc1cc[nH]n1)c1ccccn1)c1[c]nncn1 + [H] | 110.0
C-H: O=CN(C(=O)C(Nc1cc[nH]n1)c1ccccn1)c1cnn[c]n1 + [H] | 108.1

O=CN(O)c1cnon1

C-N: [CH]=O + O[N]c1cnon1 | 70.5
N-O: O=C[N]c1cnon1 + [OH] | 61.0
C-N: O=C[N]O + [c]1cnon1 | 90.0
C-H: O=[C]N(O)c1cnon1 + [H] | 98.8
O-H: [O]N(C=O)c1cnon1 + [H] | 82.0
C-H: O=CN(O)c1[c]non1 + [H] | 121.5

O=CN(O)c1nccs1

C-N: [CH]=O + O[N]c1nccs1 | 67.8
N-O: O=C[N]c1nccs1 + [OH] | 54.1
C-N: O=C[N]O + [c]1nccs1 | 86.2
C-H: O=[C]N(O)c1nccs1 + [H] | 97.5
O-H: [O]N(C=O)c1nccs1 + [H] | 81.8
C-H: O=CN(O)c1n[c]cs1 + [H] | 115.3
C-H: O=CN(O)c1nc[c]s1 + [H] | 119.0

O=CN1CCCNC1

C-N: [CH]=O + C1C[N]CNC1 | 95.2
C-H: O=[C]N1CCCNC1 + [H] | 94.0
C-H: O=CN1[CH]CCNC1 + [H] | 95.6
C-H: O=CN1C[CH]CNC1 + [H] | 100.8
C-H: O=CN1CC[CH]NC1 + [H] | 94.0
N-H: O=CN1CCC[N]C1 + [H] | 97.7
C-H: O=CN1[CH]NCCC1 + [H] | 91.0

O=CN1CCSC1

C-N: [CH]=O + C1CSC[N]1 | 89.2
C-H: O=[C]N1CCSC1 + [H] | 94.2
C-H: O=CN1[CH]CSC1 + [H] | 92.3
C-H: O=CN1C[CH]SC1 + [H] | 92.0
C-H: O=CN1[CH]SCC1 + [H] | 88.3